Electron affinities of radicals, computed (isolated molecules, 298.15 K, ±2 kJ/mol)

| radical | anion | electron affinity (kJ/mol) |
| --- | --- | --- |
| [NH]C#CC1CCCCC1 | [NH-]C#CC1CCCCC1 | 146.1 |